## Calculated bond lengths and angles (isolated molecules, atoms numbered as in the SMILES, hydrogens last)

### C[C@@H]1[C@@H](/N=C\c2cccc(F)c2)CC[C@@H]1O[C@@H](C)C=O

bond     length (Å)
C1-C2    1.516
C2-C3    1.536
C3-N4    1.453
N4=C5    1.274
C5-C6    1.485
C6:C7    1.396
C7:C8    1.389
C8:C9    1.391
C9:C10   1.383
C10-F11  1.343
C10:C12  1.382
C3-C13   1.548
C13-C14  1.539
C14-C15  1.526
C15-O16  1.426
O16-C17  1.411
C17-C18  1.519
C17-C19  1.516
C19=O20  1.205
C15-C2   1.522
C12:C6   1.396

angle      value (degrees)
C1-C2-C3   113.9
C1-C2-C15  115.9
C3-C2-C15  103.1
C2-C3-N4   109.5
C2-C3-C13  105.1
N4-C3-C13  111.5
C3-N4-C5   121.2
N4-C5-C6   129.7
C5-C6-C7   118.4
C5-C6-C12  122.2
C7-C6-C12  119.4
C6-C7-C8   120.6
C7-C8-C9   120.4
C8-C9-C10  118.1

### C[C@@H](C=O)Oc1c(/C(=N/O)NO)csc1S(N)(=O)=O

bond     length (Å)
C1-C2    1.517
C2-C3    1.510
C3=O4    1.205
C2-O5    1.434
O5-C6    1.365
C6:C7    1.427
C7-C8    1.470
C8=N9    1.286
N9-O10   1.411
C8-N11   1.393
N11-O12  1.424
C7:C13   1.373
C13:S14  1.701
S14:C15  1.710
C15-S16  1.753
S16-N17  1.614
S16=O18  1.427
S16=O19  1.423
C15:C6   1.373

angle      value (degrees)
C1-C2-C3   111.1
C1-C2-O5   110.7
C3-C2-O5   108.0
C2-C3-O4   124.6
C2-O5-C6   116.0
O5-C6-C7   123.8
O5-C6-C15  123.2
C7-C6-C15  112.8
C6-C7-C8   125.7
C6-C7-C13  110.8
C8-C7-C13  123.5
C7-C8-N9   116.6
C7-C8-N11  117.8
N9-C8-N11  125.2

### C[C@@H](C=O)Oc1c(/C(=N\O)NO)csc1S(N)(=O)=O

bond     length (Å)
C1-C2    1.519
C2-C3    1.513
C3=O4    1.207
C2-O5    1.418
O5-C6    1.346
C6:C7    1.433
C7-C8    1.472
C8=N9    1.281
N9-O10   1.407
C8-N11   1.400
N11-O12  1.425
C7:C13   1.363
C13:S14  1.698
S14:C15  1.725
C15-S16  1.751
S16-N17  1.619
S16=O18  1.425
S16=O19  1.428
C15:C6   1.380

angle      value (degrees)
C1-C2-C3   108.5
C1-C2-O5   106.1
C3-C2-O5   111.6
C2-C3-O4   123.9
C2-O5-C6   121.2
O5-C6-C7   117.2
O5-C6-C15  130.6
C7-C6-C15  112.1
C6-C7-C8   124.2
C6-C7-C13  112.1
C8-C7-C13  123.5
C7-C8-N9   126.9
C7-C8-N11  116.6
N9-C8-N11  116.5

### C[C@@H](C=O)Oc1cc(N)n[nH]1

bond     length (Å)
C1-C2    1.513
C2-C3    1.518
C3=O4    1.204
C2-O5    1.425
O5-C6    1.346
C6:C7    1.378
C7:C8    1.420
C8-N9    1.391
C8:N10   1.320
N10:N11  1.368
N11:C6   1.341

angle       value (degrees)
C1-C2-C3    109.8
C1-C2-O5    107.4
C3-C2-O5    109.8
C2-C3-O4    122.7
C2-O5-C6    113.5
O5-C6-C7    133.2
O5-C6-N11   118.8
C7-C6-N11   108.1
C6-C7-C8    103.1
C7-C8-N9    126.3
C7-C8-N10   112.8
N9-C8-N10   120.8
C8-N10-N11  104.0
N10-N11-C6  112.1

### C[C@@H](C=O)S(=O)(=O)c1ccc(OC(F)(F)F)cc1

bond     length (Å)
C1-C2    1.515
C2-C3    1.517
C3=O4    1.205
C2-S5    1.798
S5=O6    1.432
S5=O7    1.434
S5-C8    1.758
C8:C9    1.388
C9:C10   1.390
C10:C11  1.389
C11-O12  1.383
O12-C13  1.351
C13-F14  1.332
C13-F15  1.332
C13-F16  1.316
C11:C17  1.391
C17:C18  1.384
C18:C8   1.393

angle      value (degrees)
C1-C2-C3   113.7
C1-C2-S5   112.9
C3-C2-S5   109.1
C2-C3-O4   122.6
C2-S5-O6   107.3
C2-S5-O7   106.5
C2-S5-C8   104.3
O6-S5-O7   121.1
O6-S5-C8   108.1
O7-S5-C8   108.3
S5-C8-C9   119.5
S5-C8-C18  119.6
C9-C8-C18  121.0
C8-C9-C10  120.1

### C[C@@H](C=O)Sc1nc(OC(F)(F)F)nn1/C=N\O

bond     length (Å)
C1-C2    1.516
C2-C3    1.517
C3=O4    1.206
C2-S5    1.828
S5-C6    1.738
C6:N7    1.324
N7:C8    1.349
C8-O9    1.355
O9-C10   1.363
C10-F11  1.326
C10-F12  1.318
C10-F13  1.324
C8:N14   1.306
N14:N15  1.375
N15-C16  1.404
C16=N17  1.272
N17-O18  1.388
N15:C6   1.360

angle       value (degrees)
C1-C2-C3    112.6
C1-C2-S5    108.3
C3-C2-S5    107.6
C2-C3-O4    122.7
C2-S5-C6    99.0
S5-C6-N7    124.9
S5-C6-N15   125.3
N7-C6-N15   109.7
C6-N7-C8    102.3
N7-C8-O9    124.4
N7-C8-N14   117.3
O9-C8-N14   118.3
C8-O9-C10   118.4
O9-C10-F11  112.2